Bond dissociation enthalpy by substituent (computed, isolated molecules, 298.15 K, machine-learned potential, ±3 kJ/mol):

substituent,molecule,product,bond dissociation enthalpy (kJ/mol)
cyano,CC(=O)C(C#N)NC(=O)c1ccccc1,CC(=O)C([NH])C#N + O=[C]c1ccccc1,407.0
H,CC(=O)CNC(=O)c1ccccc1,CC(=O)C[NH] + O=[C]c1ccccc1,407.9
acetyl,CC(=O)C(NC(=O)c1ccccc1)C(C)=O,CC(=O)C([NH])C(C)=O + O=[C]c1ccccc1,411.6
mercapto,CC(=O)C(S)NC(=O)c1ccccc1,CC(=O)C([NH])S + O=[C]c1ccccc1,397.2
nitro,CC(=O)C(NC(=O)c1ccccc1)[N+](=O)[O-],CC(=O)C([NH])[N+](=O)[O-] + O=[C]c1ccccc1,406.8
bromo,CC(=O)C(Br)NC(=O)c1ccccc1,CC(=O)C([NH])Br + O=[C]c1ccccc1,407.5
methoxycarbonyl,COC(=O)C(NC(=O)c1ccccc1)C(C)=O,COC(=O)C([NH])C(C)=O + O=[C]c1ccccc1,408.8
ethynyl,C#CC(NC(=O)c1ccccc1)C(C)=O,C#CC([NH])C(C)=O + O=[C]c1ccccc1,407.8

substituent,molecule,product,bond dissociation enthalpy (kJ/mol)
methylsulfonyl,CC(=O)c1ccc(S(C)(=O)=O)o1,CC(=O)c1c[c]c(S(C)(=O)=O)o1 + [H],509.7
aminomethyl,CC(=O)c1ccc(CN)o1,CC(=O)c1c[c]c(CN)o1 + [H],502.1
fluoromethyl,CC(=O)c1ccc(CF)o1,CC(=O)c1c[c]c(CF)o1 + [H],502.8
amino,CC(=O)c1ccc(N)o1,CC(=O)c1c[c]c(N)o1 + [H],505.2
cyanomethyl,CC(=O)c1ccc(CC#N)o1,CC(=O)c1c[c]c(CC#N)o1 + [H],503.5
bromo,CC(=O)c1ccc(Br)o1,CC(=O)c1c[c]c(Br)o1 + [H],507.4
H,CC(=O)c1ccco1 (2-acetylfuran),CC(=O)c1c[c]co1 + [H],502.7
hydroxy,CC(=O)c1ccc(O)o1,CC(=O)c1c[c]c(O)o1 + [H],508.9

substituent,molecule,product,bond dissociation enthalpy (kJ/mol)
dimethylamino,CN(C)CCCc1ccc([N+](=O)[O-])cc1,CN(C)[CH]CCc1ccc([N+](=O)[O-])cc1 + [H],389.4
amino,NCCCc1ccc([N+](=O)[O-])cc1,N[CH]CCc1ccc([N+](=O)[O-])cc1 + [H],385.4
carbamoyl,NC(=O)CCCc1ccc([N+](=O)[O-])cc1,NC(=O)[CH]CCc1ccc([N+](=O)[O-])cc1 + [H],396.7
formyl,O=CCCCc1ccc([N+](=O)[O-])cc1,O=C[CH]CCc1ccc([N+](=O)[O-])cc1 + [H],382.2
H,CCCc1ccc([N+](=O)[O-])cc1,[CH2]CCc1ccc([N+](=O)[O-])cc1 + [H],425.6
cyano,N#CCCCc1ccc([N+](=O)[O-])cc1,N#C[CH]CCc1ccc([N+](=O)[O-])cc1 + [H],391.4